# Conformers (calculated, gas phase, atoms numbered as in the SMILES, hydrogens last, machine-learned potential, ±0.4 kJ/mol)

## CS[C@H](C=O)C[N+](=O)[O-]

conformer,shape,energy above the lowest (kJ/mol)
1,C1-S2-C3-C4 65°; S2-C3-C4-O5 -102°; S2-C3-C6-N7 -174°; C3-C6-N7-O8 -170°,0.0
2,C1-S2-C3-C4 68°; S2-C3-C4-O5 -110°; S2-C3-C6-N7 -57°; C3-C6-N7-O8 -61°,0.8
3,C1-S2-C3-C4 -70°; S2-C3-C4-O5 94°; S2-C3-C6-N7 -177°; C3-C6-N7-O8 -34°,7.7
4,C1-S2-C3-C4 -148°; S2-C3-C4-O5 -122°; S2-C3-C6-N7 -67°; C3-C6-N7-O8 -58°,7.7
5,C1-S2-C3-C4 -146°; S2-C3-C4-O5 -110°; S2-C3-C6-N7 -174°; C3-C6-N7-O8 -165°,8.9

## C#CCC#CC[N+](=O)[O-]

conformer,shape,energy above the lowest (kJ/mol)
1,C5-C6-N7-O8 -91°,0.0
2,C5-C6-N7-O8 -87°,0.0
3,C5-C6-N7-O8 -96°,0.3
4,C5-C6-N7-O8 -89°,1.3

## CN(C)/C=C(/c1ccc(C#N)cc1)C1CC1

conformer,shape,energy above the lowest (kJ/mol)
1,C1-N2-C4-C5 -46°; C4-C5-C6-C7 -152°; C4-C5-C14-C15 -54°,0.0
2,C1-N2-C4-C5 23°; C4-C5-C6-C7 -139°; C4-C5-C14-C15 -150°,3.5
3,C1-N2-C4-C5 41°; C4-C5-C6-C7 -133°; C4-C5-C14-C15 -164°,4.5
4,C1-N2-C4-C5 176°; C4-C5-C6-C7 91°; C4-C5-C14-C15 -39°,12.8

## CN(C)/C=C(\c1ccc(C#N)cc1)C1CC1

conformer,shape,energy above the lowest (kJ/mol)
1,C1-N2-C4-C5 -53°; C4-C5-C6-C7 -32°; C4-C5-C14-C15 -21°,0.0
2,C1-N2-C4-C5 -174°; C4-C5-C6-C7 -154°; C4-C5-C14-C15 -116°,0.7
3,C1-N2-C4-C5 45°; C4-C5-C6-C7 -153°; C4-C5-C14-C15 -117°,1.9

## COc1ccc(CC(=O)OCOC(F)(F)F)cc1

conformer,shape,energy above the lowest (kJ/mol)
1,C1-O2-C3-C4 179°; C5-C6-C7-C8 -94°; C6-C7-C8-O9 -99°; C7-C8-O10-C11 -177°; C8-O10-C11-O12 -84°,0.0
2,C1-O2-C3-C4 0°; C5-C6-C7-C8 -99°; C6-C7-C8-O9 -101°; C7-C8-O10-C11 -178°; C8-O10-C11-O12 -84°,0.1
3,C1-O2-C3-C4 -180°; C5-C6-C7-C8 -103°; C6-C7-C8-O9 -23°; C7-C8-O10-C11 175°; C8-O10-C11-O12 -82°,2.5
4,C1-O2-C3-C4 -1°; C5-C6-C7-C8 106°; C6-C7-C8-O9 2°; C7-C8-O10-C11 177°; C8-O10-C11-O12 -82°,2.6
5,C1-O2-C3-C4 -179°; C5-C6-C7-C8 87°; C6-C7-C8-O9 -96°; C7-C8-O10-C11 -173°; C8-O10-C11-O12 177°,4.0

## C#C[C@H]1C[C@H](F)[C@H]1S(=O)(=O)[C@H]1C[C@@H](O)C[C@@H](N(C)C)[C@H]1[N+](=O)[O-]

conformer,shape,energy above the lowest (kJ/mol)
1,C5-C7-S8-O9 -76°; C7-S8-C11-C12 -67°; C12-C13-O14-H34 61°; C15-C16-N17-C18 -47°; C16-C20-N21-O22 71°; S8 on C11 equatorial; O14 on C13 equatorial; N17 on C16 equatorial; N21 on C20 axial,0.0
2,C5-C7-S8-O9 176°; C7-S8-C11-C12 -175°; C12-C13-O14-H34 62°; C15-C16-N17-C18 -170°; C16-C20-N21-O22 60°; S8 on C11 equatorial; O14 on C13 equatorial; N17 on C16 equatorial; N21 on C20 axial,1.6
3,C5-C7-S8-O9 175°; C7-S8-C11-C12 -176°; C12-C13-O14-H34 -58°; C15-C16-N17-C18 58°; C16-C20-N21-O22 58°; S8 on C11 equatorial; O14 on C13 equatorial; N17 on C16 equatorial; N21 on C20 axial,4.4
4,C5-C7-S8-O9 40°; C7-S8-C11-C12 57°; C12-C13-O14-H34 67°; C15-C16-N17-C18 -48°; C16-C20-N21-O22 -112°; S8 on C11 equatorial; O14 on C13 equatorial; N17 on C16 equatorial; N21 on C20 axial,6.5
5,C5-C7-S8-O9 174°; C7-S8-C11-C12 -177°; C12-C13-O14-H34 -58°; C15-C16-N17-C18 37°; C16-C20-N21-O22 58°; S8 on C11 equatorial; O14 on C13 equatorial; N17 on C16 equatorial; N21 on C20 axial,7.3